Geometry and vibrations, computed (isolated molecules, Å, at the energy minimum)

**N#Cc1ccc([C@H]2NC(=O)[C@H]2B(O)O)cc1, C10H9BN2O3**

Harmonic vibrations (cm^-1): 34, 39, 46, 73, 102, 135, 142, 197, 237, 282, 333, 350, 397, 407, 456, 472, 506, 539, 550, 551, 580, 624, 650, 675, 704, 716, 746, 793, 809, 852, 858, 891, 939, 978, 992, 1000, 1021, 1038, 1044, 1104, 1130, 1142, 1186, 1198, 1210, 1222, 1241, 1280, 1306, 1333, 1375, 1383, 1396, 1448, 1457, 1548, 1616, 1662, 1829, 2281, 3075, 3086, 3184, 3185, 3210, 3211, 3608, 3749, 3847
Zero-point energy: 116.2 kcal/mol
Entropy at 298.15 K (vibrations below 60 cm^-1 counted as 60): 498.8 J/(mol K)
Rotational constants (GHz): 1.080, 0.310, 0.289

25
C10H9BN2O3
H -2.876 -0.769 -1.136
H 2.406 0.694 -0.675
H 0.664 2.676 -1.604
C -1.812 -0.946 -1.098
C 0.926 -1.427 -1.010
O -0.563 1.528 2.864
N 0.992 2.302 -0.728
C 0.794 2.731 0.553
C 1.311 1.421 1.139
C -2.219 -3.296 -1.661
H 1.991 -1.613 -0.971
N -2.948 -4.160 -1.911
H -0.521 2.456 2.599
C -1.315 -2.226 -1.351
O 0.308 3.730 1.026
H -1.323 1.074 -0.603
C -0.933 0.084 -0.800
C 1.397 0.941 -0.351
C 0.059 -2.466 -1.308
B 0.325 0.759 2.186
H 0.435 -3.459 -1.508
O 0.400 -0.575 2.422
C 0.441 -0.148 -0.748
H 2.298 1.546 1.588
H -0.235 -0.858 3.086

**C=Cc1cccc(-c2ccncc2)c1, C13H11N**

Harmonic vibrations (cm^-1): 42, 63, 84, 103, 194, 214, 276, 308, 377, 388, 425, 457, 511, 553, 580, 622, 673, 688, 721, 725, 759, 812, 841, 872, 886, 917, 929, 931, 982, 995, 1004, 1007, 1015, 1017, 1048, 1084, 1092, 1108, 1116, 1189, 1212, 1243, 1249, 1295, 1323, 1334, 1350, 1358, 1437, 1459, 1471, 1514, 1538, 1598, 1628, 1644, 1656, 1682, 3153, 3160, 3172, 3174, 3178, 3189, 3189, 3198, 3200, 3205, 3246
Zero-point energy: 126.8 kcal/mol
Entropy at 298.15 K (vibrations below 60 cm^-1 counted as 60): 443.5 J/(mol K)
Rotational constants (GHz): 1.475, 0.401, 0.327

25
C13H11N
C 3.263 -0.457 -2.152
C -1.597 0.137 1.516
C -0.733 -2.123 1.622
H -3.309 0.775 2.678
H -0.242 0.973 -2.212
H 4.273 -0.847 -2.172
C -0.701 0.403 0.478
H -0.681 1.386 0.027
C 0.181 -0.570 0.015
H -0.755 -3.110 2.060
H 0.824 -2.611 0.231
C -2.454 2.469 1.814
C -2.520 1.154 2.039
C 2.415 -0.779 -1.101
C 0.754 0.558 -2.150
C 1.677 0.821 -3.154
C -1.608 -1.143 2.075
H 2.770 -1.406 -0.295
C 1.120 -0.263 -1.084
N 2.919 0.332 -3.174
H -1.675 2.913 1.211
H -3.181 3.139 2.246
H 1.404 1.454 -3.989
H -2.304 -1.366 2.873
C 0.161 -1.840 0.599

**CS(=O)(=O)c1c(OC(F)(F)F)cc(O)cc1S(=O)(=O)c1ncno1, C10H7F3N2O7S2**

Harmonic vibrations (cm^-1): 23, 41, 48, 59, 65, 73, 90, 101, 143, 167, 170, 186, 198, 218, 229, 242, 245, 267, 291, 293, 339, 351, 354, 377, 387, 405, 417, 455, 506, 520, 533, 549, 575, 598, 615, 638, 642, 644, 653, 678, 702, 730, 760, 792, 858, 884, 892, 918, 919, 935, 965, 982, 989, 1004, 1037, 1101, 1164, 1173, 1186, 1194, 1203, 1209, 1242, 1246, 1260, 1305, 1322, 1330, 1352, 1359, 1386, 1408, 1457, 1466, 1473, 1480, 1493, 1594, 1628, 1647, 3056, 3163, 3180, 3208, 3229, 3278, 3831
Zero-point energy: 119.2 kcal/mol
Entropy at 298.15 K (vibrations below 60 cm^-1 counted as 60): 639.9 J/(mol K)
Rotational constants (GHz): 0.350, 0.162, 0.135

31
C10H7F3N2O7S2
O 0.091 3.111 2.740
O -1.208 0.626 -3.935
H -0.633 -1.871 -3.117
F -0.845 -4.019 -2.120
N -1.049 3.256 3.545
H 2.743 -1.441 2.433
C -0.364 1.269 -1.853
C -0.355 2.620 1.596
H -0.481 2.301 -2.147
O 0.626 3.504 -0.585
O 2.081 2.048 0.787
H 2.945 -0.196 1.159
C -0.452 -1.071 -2.413
F -0.138 -4.656 -0.196
F -1.711 -3.185 -0.347
N -1.629 2.434 1.519
C 0.152 0.952 -0.610
C 2.464 -1.133 1.427
C 0.052 -1.369 -1.152
C -0.697 0.250 -2.745
C -2.013 2.839 2.776
O 0.448 0.264 2.304
C 0.323 -0.387 -0.203
S 0.797 2.372 0.266
H 2.670 -1.926 0.714
H -3.032 2.823 3.120
S 0.727 -0.868 1.474
C -0.577 -3.619 -0.869
O 0.400 -2.673 -0.854
H -1.406 -0.148 -4.468
O 0.073 -2.106 1.753